A relaxed molecule, computed positions (bohr). Atoms in no particular order

25
C10H14O
C 5.083 -0.906 -0.299
H 6.926 -1.751 -0.060
H 9.389 6.223 1.504
H 3.255 -4.077 1.310
C -1.163 -2.665 1.623
H 2.985 2.369 -1.322
C 4.913 1.668 -1.482
H -7.873 0.747 -0.623
H -0.742 -2.432 3.636
H -2.967 -1.202 -3.008
C -5.907 1.039 -1.154
C 3.075 -2.221 0.462
O 0.679 -1.345 0.172
H -5.131 -2.642 2.139
H -5.741 -3.033 -2.500
H -5.805 2.540 -2.553
H -5.019 1.983 2.937
C -3.736 -1.623 1.011
C -4.196 1.256 1.202
H 5.345 1.554 -3.497
H -2.468 2.286 0.775
H -1.071 -4.683 1.167
C 6.656 3.472 -0.313
C -4.591 -1.491 -1.777
C 8.114 4.931 0.650

Bonds of each atom but hydrogen, with their lengths:
C1: H2 2.042, C7 2.838, C12 2.518
C5: H9 2.070, O13 2.691, C18 2.843, H22 2.071
C7: C1 2.838, H6 2.058, H20 2.064, C23 2.767
C11: H8 2.057, H16 2.054, C19 2.920, C24 2.919
C12: C1 2.518, H4 2.048, O13 2.568
O13: C5 2.691, C12 2.568
C18: C5 2.843, H14 2.063, C19 2.922, C24 2.919
C19: C11 2.920, H17 2.053, C18 2.922, H21 2.057
C23: C7 2.767, C25 2.276
C24: H10 2.058, C11 2.919, H15 2.055, C18 2.919
C25: H3 2.006, C23 2.276

Double bond: C1=C12
Triple bond: C23#C25

C1=C12 Z: C7 and O13 on the same side

SMILES: C#CC/C=C\OCC1CCC1

Atoms in the order of the SMILES: C25, C23, C7, C1, C12, O13, C5, C18, C19, C11, C24